Enthalpies of isomers (calculated, gas phase, 298.15 K):

C11H13FN6O6 (±1.4 kJ/mol):

| isomer | ΔH relative to the lowest isomer listed (kJ/mol) |
| --- | --- |
| O=C(Nc1nc(C(=O)C[N+](=O)[O-])c(F)nc1O)N[C@H]1N[C@@H]1CCO | 0.0 |
| O=C(Nc1nc(C(=O)C[N+](=O)[O-])c(F)nc1O)N[C@H]1N[C@H]1CCO | 13.6 |

C7H13NOS (±0.8 kJ/mol):

| isomer | ΔH relative to the lowest isomer listed (kJ/mol) |
| --- | --- |
| O[C@H]1CCC[C@@H]2NCS[C@@H]12 | 8.2 |
| O[C@H]1CCC[C@H]2NCS[C@@H]12 | 0.0 |
| O[C@H]1CCC[C@H]2NCS[C@H]12 | 11.4 |
| O[C@H]1CCC[C@@H]2NCS[C@H]12 | 16.6 |

C5H9NOSi (±1.5 kJ/mol):

| isomer | ΔH relative to the lowest isomer listed (kJ/mol) |
| --- | --- |
| OCc1ccc([SiH3])[nH]1 | 14.1 |
| C#C[SiH2]CNC(C)=O | 68.6 |
| NCc1ccc([SiH3])o1 | 51.4 |
| CC(=O)NC1=C[C@H]1[SiH3] | 185.7 |
| C#CCC[C@H]([SiH3])N=O | 373.7 |
| N#CCCC(=O)C[SiH3] | 0.0 |

C7H15ClN2 (±0.8 kJ/mol):

| isomer | ΔH relative to the lowest isomer listed (kJ/mol) |
| --- | --- |
| CN(C)[C@H]1CCC[C@H](Cl)N1 | 0.0 |
| CN(C)[C@H]1CCC[C@@H](Cl)N1 | 18.8 |

C13H29ClN4O2Si (±1.3 kJ/mol):

| isomer | ΔH relative to the lowest isomer listed (kJ/mol) |
| --- | --- |
| COC[Si@](C)(CCl)[C@H]1C[C@@H]([C@@H](C)CNN)CN[C@H]1C(N)=O | 0.0 |
| COC[Si@](C)(CCl)[C@H]1C[C@@H]([C@H](C)CNN)CN[C@H]1C(N)=O | 0.0 |
| COC[Si@](C)(CCl)[C@@H]1C[C@H]([C@@H](C)CNN)CN[C@@H]1C(N)=O | 8.5 |
| COC[Si@](C)(CCl)[C@H]1C[C@H]([C@H](C)CNN)CN[C@H]1C(N)=O | 0.6 |

C9H8FNO3 (±3 kJ/mol):

| isomer | ΔH relative to the lowest isomer listed (kJ/mol) |
| --- | --- |
| O=C(N[C@H](F)C(=O)O)c1ccccc1 | 14.1 |
| O=C[C@H](F)Cc1ccc([N+](=O)[O-])cc1 | 390.6 |
| CC(=O)Oc1ccc(F)c(C(N)=O)c1 | 24.0 |
| O=C(O)/C(Cc1ccc(F)cc1)=N/O | 199.1 |
| O=C(CF)Nc1cccc(C(=O)O)c1 | 3.8 |
| O=C(O)N(c1ccc(F)cc1)[C@H]1CO1 | 163.8 |
| O=[N+]([O-])c1ccc(CO/C=C\F)cc1 | 486.5 |
| O=C(O)CC(=O)Nc1cccc(F)c1 | 0.0 |

C11H14O2 (±1 kJ/mol):

| isomer | ΔH relative to the lowest isomer listed (kJ/mol) |
| --- | --- |
| COC/C=C/c1cccc(CO)c1 | 0.0 |
| COC/C=C\c1cccc(CO)c1 | 6.5 |

C13H21BrN4O2 (±1.3 kJ/mol):

| isomer | ΔH relative to the lowest isomer listed (kJ/mol) |
| --- | --- |
| C[C@H]1[C@H](NCc2cccc([C@H](N)O)c2)[C@@H](NN)O[C@H]1Br | 0.7 |
| C[C@H]1[C@H](NCc2cccc([C@@H](N)O)c2)[C@H](NN)O[C@@H]1Br | 7.2 |
| C[C@H]1[C@@H](NCc2cccc([C@H](N)O)c2)[C@H](NN)O[C@H]1Br | 0.0 |
| C[C@H]1[C@H](NCc2cccc([C@H](N)O)c2)[C@H](NN)O[C@@H]1Br | 7.2 |